Computed isomers of C13H20N4O4S (gas phase, 298.15 K, machine-learned potential, ±1.3 kJ/mol):

isomer: ΔH relative to the lowest isomer listed (kJ/mol)
C/C=C(\n1cnc(OCC)n1)S(=O)(=O)[C@]12CCC[C@H]1CON2: 0
C/C=C(/n1cnc(OCC)n1)S(=O)(=O)[C@]12CCC[C@H]1CON2: 14
C/C=C(\n1cnc(OCC)n1)S(=O)(=O)[C@]12CCC[C@@H]1CON2: 71
C/C=C(/n1cnc(OCC)n1)S(=O)(=O)[C@]12CCC[C@@H]1CON2: 82